**Conformers, computed (isolated molecules, atoms numbered as in the SMILES, hydrogens last, ±0.1 kcal/mol)**

CO[C@@]12CCCC[C@H]1C[C@@H](S(=O)(=O)N[C@@H]1CCCCNCC1)S2

conformer  shape                                                                                                                                         ΔE (kcal/mol)
1          C1-O2-C3-C4 59°; C9-C10-S11-O12 176°; C10-S11-N14-C15 105°; S11-N14-C15-C16 -153°; O2 on C3 axial; S23 on C3 equatorial; C9 on C8 equatorial  0.00
2          C1-O2-C3-C4 61°; C9-C10-S11-O12 172°; C10-S11-N14-C15 -106°; S11-N14-C15-C16 -87°; O2 on C3 axial; S23 on C3 equatorial; C9 on C8 equatorial  0.96
3          C1-O2-C3-C4 63°; C9-C10-S11-O12 -71°; C10-S11-N14-C15 67°; S11-N14-C15-C16 -131°; O2 on C3 axial; S23 on C3 equatorial; C9 on C8 equatorial   1.04
4          C1-O2-C3-C4 65°; C9-C10-S11-O12 49°; C10-S11-N14-C15 137°; S11-N14-C15-C16 59°; O2 on C3 axial; S23 on C3 equatorial; C9 on C8 equatorial     2.37
5          C1-O2-C3-C4 65°; C9-C10-S11-O12 49°; C10-S11-N14-C15 -96°; S11-N14-C15-C16 -78°; O2 on C3 axial; S23 on C3 equatorial; C9 on C8 equatorial    2.62

O=C(Nc1ccccc1)[C@@H](CN1CCCCC1)c1cnoc1

conformer  shape                                                                                                                                                    ΔE (kcal/mol)
1          O1-C2-N3-C4 1°; C2-N3-C4-C5 -5°; O1-C2-C10-C11 -134°; C2-C10-C11-N12 -70°; C10-C11-N12-C13 -78°; C11 on N12 equatorial; hydrogen bond N3-H···N12 1.93 Å  0.00
2          O1-C2-N3-C4 0°; C2-N3-C4-C5 4°; O1-C2-C10-C11 134°; C2-C10-C11-N12 71°; C10-C11-N12-C13 -140°; C11 on N12 equatorial; hydrogen bond N3-H···N12 1.98 Å    0.94
3          O1-C2-N3-C4 0°; C2-N3-C4-C5 177°; O1-C2-C10-C11 77°; C2-C10-C11-N12 179°; C10-C11-N12-C13 -175°; C11 on N12 equatorial                                   2.24
4          O1-C2-N3-C4 0°; C2-N3-C4-C5 -2°; O1-C2-C10-C11 62°; C2-C10-C11-N12 176°; C10-C11-N12-C13 -170°; C11 on N12 equatorial                                    2.85